**Conformers of CC(=O)OC/C=C\c1cccc(F)c1, calculated (isolated molecules, atoms numbered as in the SMILES, hydrogens last, from a machine-learned potential, ±0.4 kJ/mol)**

| conformer | shape | relative energy (kJ/mol) |
| --- | --- | --- |
| 1 | C1-C2-O4-C5 -178°; C2-O4-C5-C6 74°; O4-C5-C6-C7 91°; C6-C7-C8-C9 146° | 0.00 |
| 2 | C1-C2-O4-C5 -180°; C2-O4-C5-C6 -176°; O4-C5-C6-C7 -145°; C6-C7-C8-C9 -36° | 2.48 |
| 3 | C1-C2-O4-C5 -180°; C2-O4-C5-C6 174°; O4-C5-C6-C7 97°; C6-C7-C8-C9 143° | 2.87 |
| 4 | C1-C2-O4-C5 178°; C2-O4-C5-C6 -178°; O4-C5-C6-C7 -99°; C6-C7-C8-C9 39° | 3.45 |